# (LiI)12 clusters by shape (from a machine-learned potential, ±0.017 eV), computed

shape                         neighbours per atom  length × width × height (Å)  energy above the lowest of the shapes tried (eV)
stack of 4 rings of 6 atoms   3.5                  8.7 × 6.0 × 5.3              0.21
hollow cage                   3.0                  7.5 × 7.5 × 7.4              0.09
stack of 2 rings of 12 atoms  3.0                  9.7 × 9.7 × 3.5              1.08
stack of 3 rings of 8 atoms   3.3                  7.0 × 6.9 × 5.8              0.82
block of 2 × 3 × 4 atoms      3.8                  8.6 × 6.1 × 3.4              0.04
block of 2 × 2 × 6 atoms      3.7                  13.6 × 3.3 × 3.3             0.00

Lowest (Å):
atom,x,y,z
Li,0.301,0.288,0.239
I,-0.263,-0.274,2.809
Li,0.216,0.215,5.466
I,-0.263,-0.262,8.142
Li,0.171,0.166,10.877
I,-0.178,-0.195,13.589
I,-0.177,2.904,-0.006
Li,0.168,2.554,2.709
I,-0.269,2.981,5.442
Li,0.201,2.508,8.122
I,-0.289,2.989,10.780
Li,0.274,2.426,13.351
I,2.924,-0.151,0.001
Li,2.563,0.199,2.713
I,2.986,-0.244,5.443
Li,2.502,0.222,8.118
I,2.998,-0.279,10.768
Li,2.440,0.270,13.343
Li,2.444,2.464,0.248
I,2.994,3.025,2.822
Li,2.500,2.521,5.474
I,2.966,2.992,8.152
Li,2.539,2.545,10.882
I,2.893,2.890,13.595

* * *

# (NaBr)12 clusters by shape (±0.4 kcal/mol)

| shape | neighbours per atom | length × width × height (Å) | energy above the lowest of the shapes tried (kcal/mol) |
| --- | --- | --- | --- |
| stack of 4 rings of 6 atoms | 3.5 | 8.6 × 6.0 × 5.2 | 7.8 |
| hollow cage | 3.0 | 8.0 × 7.9 × 7.4 | 24.7 |
| stack of 3 rings of 8 atoms | 3.3 | 7.0 × 7.0 × 5.8 | 20.8 |
| block of 2 × 3 × 4 atoms | 3.8 | 8.8 × 5.9 × 3.2 | 0.0 |
| block of 2 × 2 × 6 atoms | 3.7 | 14.1 × 3.1 × 3.1 | 8.1 |
| stack of 2 rings of 12 atoms | 3.0 | 10.3 × 10.3 × 3.2 | 44.2 |

Lowest (Å):
atom,x,y,z
Na,0.280,0.181,0.275
Br,-0.107,-0.047,3.007
Na,0.149,0.092,5.841
Br,-0.068,0.099,8.654
Br,-0.143,2.910,0.007
Na,0.048,2.915,2.921
Br,-0.064,2.922,5.763
Na,0.107,2.928,8.616
Na,0.265,5.642,0.267
Br,-0.118,5.878,2.999
Na,0.147,5.753,5.833
Br,-0.068,5.756,8.646
Br,3.000,0.090,0.109
Na,2.786,0.090,2.922
Br,3.044,-0.039,5.759
Na,2.651,0.197,8.489
Na,2.819,2.918,0.138
Br,2.999,2.921,2.991
Na,2.886,2.925,5.834
Br,3.068,2.928,8.750
Br,2.985,5.746,0.100
Na,2.775,5.750,2.913
Br,3.040,5.888,5.748
Na,2.652,5.658,8.480

* * *

# (RbF)9 clusters by shape (±0.4 kcal/mol)

| shape | neighbours per atom | length × width × height (Å) | energy above the lowest of the shapes tried (kcal/mol) |
| --- | --- | --- | --- |
| block of 2 × 3 × 3 atoms | 3.7 | 5.5 × 5.5 × 2.8 | 0.0 |
| stack of 3 rings of 6 atoms | 3.3 | 5.4 × 5.4 × 4.8 | 7.1 |

Lowest (Å):
atom,x,y,z
Rb,0.047,0.168,0.204
F,0.135,0.107,2.840
Rb,0.072,0.182,5.476
F,0.100,2.806,0.126
Rb,0.111,2.812,2.831
F,0.127,2.818,5.536
Rb,0.007,5.442,0.192
F,0.094,5.517,2.827
Rb,0.031,5.453,5.464
F,2.574,0.216,0.221
Rb,2.905,0.070,2.829
F,2.599,0.228,5.439
Rb,2.870,2.827,0.059
F,2.837,2.832,2.821
Rb,2.899,2.839,5.582
F,2.534,5.433,0.209
Rb,2.865,5.594,2.815
F,2.558,5.445,5.426

* * *

# (ZnSe)10 clusters by shape (±0.4 kcal/mol)

shape                         neighbours per atom  length × width × height (Å)  energy above the lowest of the shapes tried (kcal/mol)
stack of 2 rings of 10 atoms  3.0                  7.7 × 7.4 × 3.0              54.1
hollow cage                   3.0                  6.8 × 6.8 × 5.3              0.0

Lowest (Å):
Se (1.13, -1.33, 3.71); Zn (-0.71, 0.26, 3.33); Zn (1.77, 0.36, 2.13); Se (0.51, 2.27, 3.03); Zn (-0.32, -2.27, 2.04); Se (-2.38, -0.99, 2.18); Se (2.76, 0.01, -0.01); Se (0.51, -3.75, 0.43); Zn (1.76, -2.01, -0.77); Zn (-0.33, 2.91, 0.95); Zn (1.75, 1.68, -1.38); Se (1.10, 3.90, -0.70); Zn (-2.31, 0.01, 0.01); Se (-2.40, 2.39, -0.21); Zn (-0.73, -3.00, -1.45); Se (-2.40, -1.37, -1.94); Se (1.09, -2.53, -3.03); Se (0.48, 1.51, -3.48); Zn (-0.35, -0.62, -2.99); Zn (-0.74, 2.77, -1.88)